**Vibrations (computed, gas phase, harmonic)**

**CCc1ccc(O)cc1, C8H10O**

Frequencies (harmonic, cm-1): 30, 101, 218, 227, 325, 326, 395, 418, 424, 475, 549, 652, 727, 743, 790, 821, 844, 848, 945, 972, 985, 1034, 1066, 1093, 1127, 1190, 1196, 1238, 1276, 1290, 1346, 1361, 1363, 1412, 1474, 1494, 1504, 1513, 1558, 1646, 1669, 3036, 3042, 3082, 3116, 3117, 3162, 3172, 3180, 3207, 3848
Zero-point energy: 422.4 kJ/mol
Entropy at 298.15 K (vibrations below 60 cm^-1 counted as 60): 377.3 J/(mol K)
Rotational constants (GHz): 4.439, 0.955, 0.846

**C=C[C@@H](N/C=C/C(=O)OC)C(=O)OC, C9H13NO4**

Frequencies (harmonic, cm-1): 34, 52, 57, 70, 91, 109, 145, 155, 160, 172, 184, 225, 246, 288, 309, 337, 356, 422, 466, 510, 562, 591, 634, 696, 751, 770, 805, 823, 934, 949, 957, 979, 1006, 1014, 1031, 1042, 1067, 1152, 1186, 1186, 1199, 1219, 1224, 1243, 1272, 1316, 1324, 1336, 1374, 1394, 1441, 1479, 1482, 1495, 1498, 1508, 1510, 1538, 1683, 1696, 1762, 1798, 2993, 3061, 3071, 3141, 3156, 3158, 3172, 3184, 3189, 3193, 3222, 3254, 3622
Zero-point energy: 572.6 kJ/mol
Entropy at 298.15 K (vibrations below 60 cm^-1 counted as 60): 528.8 J/(mol K)
Rotational constants (GHz): 1.629, 0.256, 0.249

**C=C[C@@H](N/C=C\C(=O)OC)C(=O)OC, C9H13NO4**

Frequencies (harmonic, cm-1): 22, 38, 55, 69, 85, 93, 141, 149, 157, 175, 182, 240, 254, 315, 324, 346, 390, 401, 435, 581, 584, 638, 686, 703, 737, 782, 800, 804, 930, 942, 958, 962, 995, 1019, 1039, 1051, 1059, 1145, 1186, 1186, 1208, 1220, 1226, 1238, 1258, 1310, 1315, 1326, 1344, 1433, 1446, 1474, 1482, 1496, 1497, 1509, 1510, 1529, 1676, 1690, 1731, 1813, 3041, 3062, 3069, 3140, 3154, 3154, 3167, 3174, 3175, 3186, 3244, 3249, 3523
Zero-point energy: 572.6 kJ/mol
Entropy at 298.15 K (vibrations below 60 cm^-1 counted as 60): 527.8 J/(mol K)
Rotational constants (GHz): 1.404, 0.302, 0.274

**NN[C@@H]1SCO[C@@]23CCO[C@H]2[C@H](C(=O)c2nn[nH]n2)CN[C@H]13, C11H17N7O3S**

Frequencies (harmonic, cm-1): 23, 32, 46, 72, 93, 105, 120, 143, 153, 170, 191, 198, 212, 244, 253, 285, 314, 317, 332, 354, 392, 413, 440, 453, 481, 531, 556, 583, 607, 636, 669, 691, 720, 731, 736, 737, 757, 770, 797, 807, 838, 857, 919, 938, 944, 955, 979, 992, 1009, 1018, 1038, 1044, 1052, 1073, 1082, 1095, 1102, 1137, 1152, 1163, 1183, 1186, 1212, 1215, 1215, 1228, 1246, 1251, 1258, 1268, 1278, 1304, 1316, 1320, 1342, 1349, 1354, 1370, 1376, 1383, 1388, 1401, 1416, 1452, 1483, 1488, 1502, 1503, 1517, 1520, 1523, 1529, 1677, 1766, 2951, 3034, 3043, 3051, 3056, 3066, 3089, 3094, 3116, 3124, 3128, 3148, 3429, 3551, 3555, 3570, 3655
Zero-point energy: 825.6 kJ/mol
Entropy at 298.15 K (vibrations below 60 cm^-1 counted as 60): 591.7 J/(mol K)
Rotational constants (GHz): 0.611, 0.156, 0.145